Distorted molecules: calculated positions (Å) and forces (eV/Å, ±0.009); atoms in the order of the SMILES, hydrogens last

CS/C=C\N(C)CCC(C)=O:

Energy above the relaxed shape: 3.354 eV

| atom | x (Å) | y (Å) | z (Å) | Fx (eV/Å) | Fy (eV/Å) | Fz (eV/Å) |
| --- | --- | --- | --- | --- | --- | --- |
| C1 | -2.837 | 1.312 | -0.960 | 2.465 | 1.697 | 2.078 |
| S2 | -1.796 | -0.073 | -1.440 | 0.272 | -0.123 | 0.196 |
| C3 | -2.020 | -1.284 | -0.093 | -4.723 | 1.042 | -7.332 |
| C4 | -1.351 | -1.360 | 0.965 | 3.401 | -1.904 | 7.258 |
| N5 | -0.379 | -0.555 | 1.627 | 0.281 | -0.045 | -1.865 |
| C6 | 0.451 | -1.208 | 2.709 | -4.016 | -0.159 | -3.848 |
| C7 | 0.430 | 0.529 | 0.761 | -1.316 | -2.706 | 6.588 |
| C8 | 1.233 | -0.103 | -0.202 | 7.028 | 3.504 | -0.288 |
| C9 | 1.995 | 0.993 | -1.097 | -3.175 | 5.451 | 3.649 |
| C10 | 2.634 | 0.625 | -2.335 | 0.546 | -2.432 | 0.791 |
| O11 | 1.843 | 2.256 | -0.714 | 1.090 | -5.687 | -1.795 |
| H12 | -2.826 | 2.111 | -1.698 | 0.409 | -0.157 | -0.143 |
| H13 | -3.805 | 1.035 | -0.836 | -2.904 | -1.123 | 0.148 |
| H14 | -2.556 | 1.767 | 0.076 | -0.036 | -0.715 | -1.805 |
| H15 | -2.918 | -1.915 | -0.449 | 1.856 | 0.531 | 1.461 |
| H16 | -1.648 | -2.274 | 1.606 | 0.561 | 1.502 | -0.715 |
| H17 | 0.703 | -0.442 | 3.277 | 1.725 | 3.112 | 2.826 |
| H18 | -0.261 | -1.796 | 3.187 | -0.795 | -1.288 | 1.223 |
| H19 | 1.204 | -1.765 | 2.308 | 2.325 | -1.464 | -0.798 |
| H20 | 0.919 | 0.987 | 1.667 | 0.015 | 0.219 | -1.726 |
| H21 | -0.338 | 1.062 | 0.416 | -2.411 | 2.651 | -1.514 |
| H22 | 2.152 | -0.481 | 0.296 | -0.404 | -0.379 | 0.033 |
| H23 | 0.902 | -0.849 | -0.753 | -2.122 | -3.210 | -2.558 |
| H24 | 1.843 | 0.340 | -2.963 | -1.188 | -0.740 | -1.046 |
| H25 | 3.298 | -0.243 | -2.221 | -0.280 | 0.074 | 0.044 |
| H26 | 3.143 | 1.352 | -2.832 | 1.393 | 2.349 | -0.864 |

C#CCC[C@@](O)(C#N)OC:

Energy above the relaxed shape: 3.932 eV

| atom | x (Å) | y (Å) | z (Å) | Fx (eV/Å) | Fy (eV/Å) | Fz (eV/Å) |
| --- | --- | --- | --- | --- | --- | --- |
| C1 | -0.296 | 1.976 | -2.504 | -1.668 | 0.737 | -0.159 |
| C2 | 0.411 | 1.435 | -1.681 | 0.696 | -0.028 | -0.260 |
| C3 | 1.424 | 0.735 | -0.800 | 0.718 | 3.002 | -14.121 |
| C4 | 1.102 | -0.503 | -0.560 | 0.337 | -11.735 | 3.517 |
| C5 | -0.208 | -0.775 | 0.302 | 0.494 | 0.654 | -0.002 |
| O6 | -1.383 | -0.625 | -0.438 | 0.749 | 2.509 | -2.152 |
| C7 | -0.290 | -2.200 | 0.745 | 0.829 | -3.604 | 2.101 |
| N8 | -0.246 | -3.308 | 1.202 | -0.276 | 3.924 | -1.724 |
| O9 | -0.146 | 0.157 | 1.358 | 1.599 | -0.731 | -0.194 |
| C10 | -1.148 | 0.071 | 2.408 | 2.210 | 7.409 | -3.601 |
| H11 | -1.138 | 2.506 | -2.999 | 1.399 | -0.790 | 0.473 |
| H12 | 2.423 | 0.906 | -1.341 | -1.247 | -0.775 | 0.382 |
| H13 | 1.522 | 1.294 | -0.131 | 1.284 | 7.926 | 11.002 |
| H14 | 1.124 | -1.240 | -1.381 | -0.680 | 0.771 | -0.236 |
| H15 | 2.080 | -0.930 | -0.052 | -2.152 | 0.332 | 0.145 |
| H16 | -1.178 | 0.181 | -1.074 | -0.888 | -2.110 | 1.657 |
| H17 | -0.839 | 0.871 | 3.101 | -0.446 | -0.745 | -0.105 |
| H18 | -1.953 | 0.332 | 1.814 | -2.627 | 0.500 | 0.024 |
| H19 | -1.169 | -0.812 | 2.719 | -0.328 | -7.245 | 3.250 |

[N-]=[N+]=N/C=C\Oc1ccccc1:

Energy above the relaxed shape: 0.291 eV

| atom | x (Å) | y (Å) | z (Å) | Fx (eV/Å) | Fy (eV/Å) | Fz (eV/Å) |
| --- | --- | --- | --- | --- | --- | --- |
| N1 | 1.594 | 2.269 | 2.629 | 0.002 | 0.003 | 0.000 |
| N2 | 0.514 | 2.023 | 2.858 | -0.004 | -0.003 | 0.002 |
| N3 | -0.653 | 1.904 | 3.263 | 0.008 | 0.011 | 0.005 |
| C4 | -1.500 | 0.980 | 2.628 | 0.005 | -0.011 | -0.014 |
| C5 | -1.212 | 0.118 | 1.650 | -0.018 | -0.001 | 0.024 |
| O6 | 0.063 | -0.020 | 1.181 | -0.043 | 0.010 | -0.024 |
| C7 | 0.222 | -0.336 | -0.148 | 0.011 | -0.055 | -0.318 |
| C8 | 1.435 | -0.921 | -0.495 | 0.017 | -0.012 | 0.006 |
| C9 | 1.681 | -1.240 | -1.822 | -0.329 | 0.148 | 0.018 |
| C10 | 0.723 | -0.981 | -2.800 | -1.539 | 0.624 | -0.405 |
| C11 | -0.541 | -0.375 | -2.499 | 4.878 | -1.415 | 4.854 |
| C12 | -0.740 | -0.060 | -1.110 | -0.520 | -0.009 | -1.609 |
| H13 | -2.497 | 0.998 | 3.034 | -0.003 | 0.001 | -0.001 |
| H14 | -1.962 | -0.547 | 1.247 | 0.007 | -0.001 | -0.002 |
| H15 | 2.163 | -1.116 | 0.280 | 0.006 | 0.002 | 0.003 |
| H16 | 2.623 | -1.695 | -2.093 | -0.023 | 0.004 | -0.039 |
| H17 | 0.919 | -1.231 | -3.831 | 0.146 | -0.075 | -0.039 |
| H18 | -1.227 | -0.178 | -3.191 | -2.612 | 0.757 | -2.628 |
| H19 | -1.665 | 0.426 | -0.838 | 0.009 | 0.026 | 0.165 |

N#CC/C=C/C(=O)OCCO:

Energy above the relaxed shape: 3.141 eV

| atom | x (Å) | y (Å) | z (Å) | Fx (eV/Å) | Fy (eV/Å) | Fz (eV/Å) |
| --- | --- | --- | --- | --- | --- | --- |
| N1 | -1.937 | -3.936 | -1.484 | -3.637 | 7.860 | -0.929 |
| C2 | -2.458 | -2.781 | -1.554 | 4.694 | -9.591 | 1.346 |
| C3 | -2.930 | -1.500 | -1.198 | -3.485 | 1.434 | -4.149 |
| C4 | -1.971 | -0.462 | -0.900 | -3.194 | -0.219 | 0.360 |
| C5 | -0.752 | -0.707 | -0.709 | 5.419 | 0.129 | 1.529 |
| C6 | 0.117 | 0.437 | -0.238 | 4.706 | -12.087 | -2.059 |
| O7 | -0.137 | 1.483 | 0.003 | -2.568 | 9.802 | 1.995 |
| O8 | 1.465 | -0.163 | -0.074 | -1.647 | 2.913 | 0.511 |
| C9 | 2.462 | 0.868 | 0.388 | 1.982 | -1.521 | -6.387 |
| C10 | 2.339 | 1.388 | 1.683 | 1.773 | -0.935 | 7.067 |
| O11 | 1.530 | 2.485 | 1.969 | -1.283 | 0.471 | -1.805 |
| H12 | -3.487 | -1.145 | -2.229 | 0.967 | -0.545 | 2.201 |
| H13 | -3.768 | -1.585 | -0.530 | -0.162 | 0.038 | 0.589 |
| H14 | -2.345 | 0.469 | -0.608 | -0.674 | 1.524 | -0.224 |
| H15 | -0.296 | -1.686 | -0.640 | -0.013 | 0.066 | -0.607 |
| H16 | 2.482 | 1.773 | -0.356 | -0.258 | -1.676 | 0.969 |
| H17 | 3.461 | 0.259 | 0.132 | -2.094 | 1.521 | 1.129 |
| H18 | 1.967 | 0.566 | 2.416 | 0.790 | 0.671 | -1.214 |
| H19 | 3.411 | 1.646 | 2.141 | -2.080 | -0.434 | -1.268 |
| H20 | 0.764 | 2.365 | 1.352 | 0.764 | 0.579 | 0.944 |